## Reaction thermochemistry, calculated (isolated molecules, 298.15 K, ±2 to 5 kJ/mol)

| reaction | type | heat of reaction (kJ/mol) | ΔG (kJ/mol) | log10 K |
| --- | --- | --- | --- | --- |
| C=CS(=O)(=O)CCCc1ccccc1 + O[N+](=O)[O-] (nitric acid) → C=CS(=O)(=O)CCCc1ccc([N+](=O)[O-])cc1 + O (water) | nitration of the aromatic ring with nitric acid | -130 | -123 | 21.6 |
| C=CS(=O)(=O)CCCc1ccccc1 + O (water) → CC(O)S(=O)(=O)CCCc1ccccc1 | addition of water to the C=C bond | -65 | -17 | 2.9 |
| C=CS(=O)(=O)CCCc1ccccc1 + Br (hydrogen bromide) → CC(Br)S(=O)(=O)CCCc1ccccc1 | addition of hydrogen bromide to the C=C bond | -78 | -31 | 5.4 |
| C=CS(=O)(=O)CCCc1ccccc1 + [H][H] (hydrogen) → CCS(=O)(=O)CCCc1ccccc1 | hydrogenation of the C=C bond | -141 | -106 | 18.5 |
| O=C(OC1CCC2NCCC2OC1)c1ccccc1 + ClCl (chlorine) → O=C(OC1CCC2NCC(Cl)C2OC1)c1ccccc1 + Cl (hydrogen chloride) | chlorination of a saturated carbon | -118 | -113 | 19.9 |
| O=C(OC1CCC2NCCC2OC1)c1ccccc1 + O[N+](=O)[O-] (nitric acid) → O=C(OC1CCC2NCCC2OC1)c1ccccc1[N+](=O)[O-] + O (water) | nitration of the aromatic ring with nitric acid | -102 | -94 | 16.5 |
| O=C(OC1CCC2NCCC2OC1)c1ccccc1 + O (water) → O=C(O)c1ccccc1 (benzoic acid) + OC1CCC2NCCC2OC1 | hydrolysis of the C(=O)-O bond | 14 | 5 | -0.9 |
| O=C(OC1CCC2NCCC2OC1)c1ccccc1 + ClCl (chlorine) → O=C(OC1CCC2NCCC2OC1)c1cccc(Cl)c1 + Cl (hydrogen chloride) | chlorination of the aromatic ring | -123 | -119 | 20.9 |
| N#Cc1cc2cccc(C=O)c2[nH]1 + CN (methylamine) → CN=Cc1cccc2cc(C#N)[nH]c12 + O (water) | imine formation with methylamine | -29 | -23 | 4.0 |
| N#Cc1cc2cccc(C=O)c2[nH]1 + O (water) → N#Cc1cc2cccc(C(O)O)c2[nH]1 | hydration of the carbonyl group | -4 | 42 | -7.4 |
| N#Cc1cc2cccc(C=O)c2[nH]1 + C (methane) → C#N (hydrogen cyanide) + Cc1cc2cccc(C=O)c2[nH]1 | exchange of groups with methane | 22 | 19 | -3.3 |
| N#Cc1cc2cccc(C=O)c2[nH]1 + ClCl (chlorine) → N#Cc1cc2ccc(Cl)c(C=O)c2[nH]1 + Cl (hydrogen chloride) | chlorination of the aromatic ring | -113 | -111 | 19.5 |
| CC(=NO)C1CCSC1 + C (methane) → CC1CCSC1 + CC=NO | exchange of groups with methane | 27 | 19 | -3.3 |
| CC(=NO)C1CCSC1 + ClCl (chlorine) → CC(=NO)C1CSCC1Cl + Cl (hydrogen chloride) | chlorination of a saturated carbon | -126 | -122 | 21.3 |
| CC(=NO)C1CCSC1 + [H][H] (hydrogen) → CC(NO)C1CCSC1 | hydrogenation of the C=N bond | -48 | -10 | 1.8 |
| CC(=NO)C1CCSC1 + ClCl (chlorine) → ON=C(CCl)C1CCSC1 + Cl (hydrogen chloride) | chlorination of a saturated carbon | -106 | -101 | 17.7 |
| COC(=O)c1ccnc(C)c1 + ClCl (chlorine) → COC(=O)c1ccnc(CCl)c1 + Cl (hydrogen chloride) | chlorination of a saturated carbon | -109 | -105 | 18.4 |
| COC(=O)c1ccnc(C)c1 + O[N+](=O)[O-] (nitric acid) → COC(=O)c1cc(C)ncc1[N+](=O)[O-] + O (water) | nitration of the aromatic ring with nitric acid | -95 | -90 | 15.7 |
| COC(=O)c1ccnc(C)c1 + ClCl (chlorine) → COC(=O)c1ccnc(C)c1Cl + Cl (hydrogen chloride) | chlorination of the aromatic ring | -101 | -96 | 16.8 |
| C#CCOC(=O)C(N)[N+](=O)[O-] + O (water) → C#CCO (hydroxymethylacetylene) + NC(C(=O)O)[N+](=O)[O-] | hydrolysis of the C(=O)-O bond | 16 | 9 | -1.5 |
| C#CCOC(=O)C(N)[N+](=O)[O-] + C (methane) → C#C (acetylene) + CCOC(=O)C(N)[N+](=O)[O-] | exchange of groups with methane | 6 | 6 | -1.1 |
| C#CCOC(=O)C(N)[N+](=O)[O-] + ClCl (chlorine) → C#CCOC(=O)C(N)(Cl)[N+](=O)[O-] + Cl (hydrogen chloride) | chlorination of a saturated carbon | -98 | -93 | 16.3 |
| C#CCOC(=O)C(N)[N+](=O)[O-] + C (methane) → C#CCOC=O + CC(N)[N+](=O)[O-] | exchange of groups with methane | 7 | -3 | 0.5 |
| FC(F)(F)CNCS + ClCl (chlorine) → FC(F)(F)CNC(S)Cl + Cl (hydrogen chloride) | chlorination of a saturated carbon | -128 | -125 | 21.9 |
| FC(F)(F)CNCS + ClCl (chlorine) → FC(F)(F)C(Cl)NCS + Cl (hydrogen chloride) | chlorination of a saturated carbon | -119 | -117 | 20.4 |
| FC(F)(F)CNCS + C (methane) → CCNCS + FC(F)F (fluoroform) | exchange of groups with methane | 31 | 23 | -4.1 |
| FC(F)(F)CNCS + C (methane) → CC(F)(F)F + CNCS | exchange of groups with methane | 4 | -2 | 0.4 |
| CC(C)C(=CC(F)(F)F)c1snnc1C(=O)O + C (methane) → CC(C)C (isobutane) + O=C(O)c1nnsc1C=CC(F)(F)F | exchange of groups with methane | 10 | 0 | 0.0 |
| CC(C)C(=CC(F)(F)F)c1snnc1C(=O)O + Cl (hydrogen chloride) → CC(C)C(c1snnc1C(=O)O)C(Cl)C(F)(F)F | addition of hydrogen chloride to the C=C bond | -52 | -5 | 0.9 |
| CC(C)C(=CC(F)(F)F)c1snnc1C(=O)O + C=CC=C (1,3-butadiene) → CC(C)C1(c2snnc2C(=O)O)CC=CCC1C(F)(F)F | Diels-Alder reaction with 1,3-butadiene | -147 | -76 | 13.3 |
| CC(C)C(=CC(F)(F)F)c1snnc1C(=O)O + CO (methanol) → COC(=O)c1nnsc1C(=CC(F)(F)F)C(C)C + O (water) | esterification with methanol | -21 | -17 | 3.0 |